**Proton affinity by substituent (computed, gas phase, 298.15 K, from a machine-learned potential, ±3 kJ/mol)**

substituent: molecule | product | proton affinity (kJ/mol)
- trifluoromethoxy: FC(F)(F)OCOCOCc1ccc(Cl)cc1 | FC(F)(F)OCOC[OH+]Cc1ccc(Cl)cc1 | 817
- H: COCOCc1ccc(Cl)cc1 | COC[OH+]Cc1ccc(Cl)cc1 | 820
- fluoro: FCOCOCc1ccc(Cl)cc1 | FCOC[OH+]Cc1ccc(Cl)cc1 | 823
- silyl: [SiH3]COCOCc1ccc(Cl)cc1 | [SiH3]COC[OH+]Cc1ccc(Cl)cc1 | 824
- cyclobutyl: Clc1ccc(COCOCC2CCC2)cc1 | Clc1ccc(C[OH+]COCC2CCC2)cc1 | 831
- ethynyl: C#CCOCOCc1ccc(Cl)cc1 | C#CCOC[OH+]Cc1ccc(Cl)cc1 | 845
- phenyl: Clc1ccc(COCOCc2ccccc2)cc1 | Clc1ccc(C[OH+]COCc2ccccc2)cc1 | 858